Vibrations, computed (gas phase, harmonic):

CC(=O)[C@@H]1COC(=O)[C@H]1N, C6H9NO3

Frequencies (harmonic, cm-1): 37, 70, 157, 162, 168, 213, 256, 285, 338, 364, 504, 551, 607, 614, 652, 725, 844, 862, 940, 967, 983, 1030, 1060, 1063, 1115, 1166, 1184, 1202, 1221, 1264, 1288, 1334, 1367, 1396, 1411, 1428, 1477, 1484, 1535, 1672, 1773, 1848, 3036, 3039, 3054, 3093, 3111, 3156, 3167, 3495, 3577
Zero-point energy: 96.3 kcal/mol
Entropy at 298.15 K (vibrations below 60 cm^-1 counted as 60): 410.5 J/(mol K)
Rotational constants (GHz): 2.386, 1.005, 0.777

O[C@@H](c1cncc2ccnnc12)[C@@]1(Br)CCC[C@H]2NCC[C@@H]2C1, C17H21BrN4O

Frequencies (harmonic, cm-1): 21, 45, 54, 60, 85, 92, 147, 154, 160, 178, 187, 198, 227, 248, 271, 279, 310, 324, 350, 368, 389, 414, 427, 441, 473, 482, 502, 507, 549, 560, 580, 602, 625, 665, 682, 698, 768, 783, 814, 828, 831, 835, 846, 852, 880, 907, 921, 926, 937, 964, 971, 981, 994, 1006, 1038, 1043, 1056, 1064, 1086, 1089, 1090, 1100, 1117, 1132, 1148, 1166, 1176, 1187, 1194, 1198, 1222, 1242, 1250, 1262, 1280, 1293, 1294, 1297, 1306, 1316, 1320, 1328, 1347, 1350, 1371, 1374, 1387, 1392, 1402, 1406, 1413, 1417, 1427, 1453, 1471, 1475, 1495, 1498, 1503, 1504, 1511, 1535, 1592, 1621, 1646, 2895, 2990, 3022, 3036, 3047, 3052, 3054, 3059, 3065, 3068, 3084, 3085, 3097, 3103, 3108, 3154, 3190, 3216, 3216, 3535, 3773
Zero-point energy: 230.4 kcal/mol
Entropy at 298.15 K (vibrations below 60 cm^-1 counted as 60): 603.8 J/(mol K)
Rotational constants (GHz): 0.260, 0.192, 0.151

O[C@@H](c1cncc2ccnnc12)[C@]1(Br)CCC[C@@H]2NCC[C@@H]2C1, C17H21BrN4O

Frequencies (harmonic, cm-1): 8, 25, 46, 67, 94, 124, 138, 140, 179, 185, 214, 218, 240, 250, 275, 291, 332, 350, 367, 375, 392, 407, 440, 452, 478, 508, 523, 528, 554, 583, 604, 613, 640, 676, 678, 701, 751, 764, 826, 830, 837, 849, 851, 867, 898, 911, 922, 928, 945, 958, 963, 972, 994, 995, 1037, 1046, 1059, 1076, 1084, 1091, 1092, 1098, 1112, 1128, 1138, 1169, 1185, 1195, 1201, 1211, 1222, 1234, 1258, 1268, 1287, 1297, 1302, 1303, 1315, 1320, 1330, 1348, 1353, 1366, 1372, 1388, 1392, 1397, 1400, 1411, 1417, 1425, 1451, 1465, 1471, 1483, 1490, 1493, 1498, 1503, 1509, 1524, 1593, 1620, 1644, 2936, 2955, 3026, 3032, 3033, 3037, 3049, 3055, 3071, 3073, 3076, 3086, 3090, 3093, 3109, 3155, 3192, 3196, 3219, 3535, 3617
Zero-point energy: 230.8 kcal/mol
Entropy at 298.15 K (vibrations below 60 cm^-1 counted as 60): 593.8 J/(mol K)
Rotational constants (GHz): 0.324, 0.173, 0.141

CS(=O)(=O)CNCc1ccccc1, C9H13NO2S

Frequencies (harmonic, cm-1): 25, 30, 41, 102, 140, 180, 198, 238, 282, 313, 328, 391, 411, 416, 470, 486, 525, 605, 628, 712, 717, 756, 776, 805, 863, 865, 927, 945, 971, 987, 991, 1003, 1008, 1019, 1046, 1058, 1105, 1157, 1170, 1174, 1196, 1210, 1238, 1262, 1321, 1337, 1351, 1355, 1373, 1395, 1454, 1466, 1474, 1489, 1501, 1507, 1534, 1635, 1655, 2977, 2990, 3064, 3075, 3103, 3171, 3171, 3179, 3182, 3190, 3198, 3209, 3533
Zero-point energy: 133.9 kcal/mol
Entropy at 298.15 K (vibrations below 60 cm^-1 counted as 60): 470.7 J/(mol K)
Rotational constants (GHz): 1.497, 0.352, 0.335

C=C[C@@H]1CCC=C[C@H]1S, C8H12S

Frequencies (harmonic, cm-1): 76, 82, 156, 208, 231, 274, 288, 347, 375, 435, 477, 534, 656, 684, 741, 781, 861, 886, 909, 942, 956, 982, 997, 1017, 1025, 1061, 1101, 1105, 1160, 1176, 1220, 1237, 1265, 1288, 1312, 1324, 1366, 1378, 1385, 1425, 1465, 1484, 1497, 1691, 1701, 2700, 3020, 3023, 3025, 3040, 3069, 3087, 3126, 3144, 3156, 3177, 3236
Zero-point energy: 112.0 kcal/mol
Entropy at 298.15 K (vibrations below 60 cm^-1 counted as 60): 397.4 J/(mol K)
Rotational constants (GHz): 1.683, 1.290, 0.785

O=C(Nc1nnon1)[C@@H](Cl)[C@@H](/C=N\O)Nc1cccc2c1SCC2, C13H13ClN6O3S

Frequencies (harmonic, cm-1): 34, 37, 45, 48, 64, 76, 85, 97, 116, 123, 154, 158, 168, 182, 196, 215, 243, 275, 305, 353, 353, 374, 396, 425, 440, 473, 494, 502, 508, 542, 563, 586, 598, 628, 636, 645, 691, 696, 728, 746, 754, 762, 772, 780, 788, 814, 847, 865, 878, 887, 915, 930, 964, 975, 981, 989, 1006, 1019, 1054, 1068, 1102, 1118, 1124, 1156, 1164, 1189, 1204, 1226, 1242, 1258, 1270, 1304, 1309, 1310, 1313, 1322, 1329, 1341, 1353, 1392, 1445, 1451, 1477, 1491, 1512, 1549, 1579, 1631, 1636, 1642, 1708, 1783, 3034, 3086, 3097, 3101, 3146, 3151, 3186, 3196, 3197, 3211, 3524, 3564, 3843
Zero-point energy: 169.1 kcal/mol
Entropy at 298.15 K (vibrations below 60 cm^-1 counted as 60): 643.5 J/(mol K)
Rotational constants (GHz): 0.340, 0.177, 0.159